Calculated enthalpies of isomers (isolated molecules, 298.15 K)

**C4H7FO2 (±0.7 kJ/mol)**

isomer,enthalpy above the lowest of these (kJ/mol)
O[C@H](F)C[C@@H]1CO1,0.3
O[C@H](F)C[C@H]1CO1,0.0

**C8H13ClO (±0.8 kJ/mol)**

isomer,enthalpy above the lowest of these (kJ/mol)
O[C@H](/C=C\C1CCC1)CCl,0.3
O[C@H](/C=C/C1CCC1)CCl,0.0

**C11H18N2OS (±3 kJ/mol)**

isomer,enthalpy above the lowest of these (kJ/mol)
CS[C@]12CCC[C@H]1[C@@H](/N=N/C1CC1)OC2,251.2
C[C@H]([C@@H]1CCOCCCS1)n1cccn1,120.5
Cn1cc(CC[C@H]2CCCSC2)c(O)n1,48.3
N#C[C@H]1CN[C@H](CO)[C@@H]2SCCCC[C@@H]21,46.4
CC(=O)N[C@]12CCC[C@@H](S)[C@]13N[C@@H]3CC2,9.2
CC(C)c1nc(CO)c(C(C)C)nc1S,0.0